Heats of reaction, calculated (gas phase, 298.15 K, ±0.7 kcal/mol)

| reaction | heat of reaction (kcal/mol) | ΔG (kcal/mol) | log10 K |
| --- | --- | --- | --- |
| C=CCNc1cccc(N)c1 + hydrogen bromide, Br → CC(Br)CNc1cccc(N)c1 | -20.8 | -9.6 | 7.0 |
| C=CCNc1cccc(N)c1 + nitric acid, O[N+](=O)[O-] → C=CCNc1cccc(N)c1[N+](=O)[O-] + water, O | -32.9 | -30.9 | 22.6 |
| C=CCNc1cccc(N)c1 + hydrogen chloride, Cl → Nc1cccc(NCCCCl)c1 | -15.6 | -4.8 | 3.5 |
| C=CCNc1cccc(N)c1 + chlorine, ClCl → C=CCNc1cc(N)cc(Cl)c1 + hydrogen chloride, Cl | -30.0 | -29.4 | 21.6 |